# Calculated isomers of C15H26O2 (isolated molecules, 298.15 K, ±0.012 eV)

| isomer | ΔH relative to the lowest isomer listed (eV) |
| --- | --- |
| CC(=O)[C@@H](CO)[C@@H]1CC[C@@H]2CCCCC[C@@H]2C1 | 0.035 |
| CC(=O)[C@@H](CO)[C@@H]1CC[C@@H]2CCCCC[C@H]2C1 | 0.061 |
| CC(=O)[C@@H](CO)[C@@H]1CC[C@H]2CCCCC[C@@H]2C1 | 0.000 |
| CC(=O)[C@@H](CO)[C@@H]1CC[C@H]2CCCCC[C@H]2C1 | 0.141 |